Distorted molecules: calculated positions (Å) and forces (eV/Å, ±0.009); atoms in the order of the SMILES, hydrogens last

## CC[C@H]1CC[C@H](C=O)C1=O

Energy above the relaxed shape: 4.22 eV

22
positions, forces
C 1.91 1.99 1.48 -6.12 -5.19 1.15
C 0.45 1.87 0.53 6.15 -2.73 1.88
C 0.45 0.43 -0.01 -3.64 0.69 0.63
C 0.17 -0.83 0.96 -0.16 5.48 2.55
C -0.50 -1.82 0.14 3.08 -0.28 -3.70
C -1.39 -1.05 -0.74 -0.99 1.63 -6.41
C -1.57 -1.64 -2.31 4.34 -5.17 2.13
O -0.97 -2.79 -2.58 -3.38 5.95 0.61
C -0.81 0.45 -1.03 4.51 -7.58 5.78
O -1.12 1.25 -1.76 -2.30 4.45 -4.03
H 1.71 1.13 2.35 0.69 1.99 -2.19
H 2.67 1.64 0.89 2.24 -0.06 -1.24
H 1.88 2.84 2.02 0.78 3.15 1.17
H -0.31 2.04 1.18 -2.28 0.77 1.34
H 0.63 2.55 -0.24 -0.45 1.29 -1.37
H 1.33 0.19 -0.51 1.80 -0.12 -1.49
H -0.60 -0.32 1.73 1.61 -1.41 -1.12
H 1.13 -1.03 1.49 -0.98 -0.44 -0.36
H -0.98 -2.55 0.64 -1.24 -2.35 1.56
H 0.38 -2.32 -0.57 -2.43 0.89 1.49
H -2.41 -0.75 -0.69 -1.30 -0.55 1.67
H -2.08 -0.98 -3.02 0.05 -0.42 -0.06

## CC(=O)CC[C@](O)(C#N)CO

Energy above the relaxed shape: 0.21 eV

22
positions, forces
C 0.90 -0.38 -3.25 0.01 0.03 0.01
C 0.42 0.12 -1.92 -0.01 0.02 0.00
O 0.40 1.31 -1.66 0.00 -0.02 -0.01
C -0.04 -0.93 -0.93 -0.01 0.02 -0.02
C -0.79 -0.44 0.30 -0.01 -0.03 0.02
C 0.01 0.36 1.34 0.02 0.00 0.03
O 0.15 1.72 1.01 0.05 -0.03 -0.02
C 1.34 -0.28 1.52 -0.11 0.05 -0.02
N 2.37 -0.80 1.63 0.10 -0.06 0.01
C -0.70 0.35 2.70 -0.37 0.89 -0.30
O -1.96 1.02 2.55 -0.46 -5.43 2.20
H 1.65 -1.16 -3.11 0.01 -0.01 0.00
H 1.31 0.44 -3.83 -0.01 -0.01 0.01
H 0.06 -0.83 -3.79 -0.01 0.00 -0.01
H 0.85 -1.49 -0.64 0.02 -0.02 0.00
H -0.66 -1.64 -1.48 0.00 -0.01 0.00
H -1.21 -1.32 0.80 0.02 0.02 -0.02
H -1.64 0.19 0.01 -0.01 0.01 0.00
H 0.26 1.77 0.04 0.00 0.00 0.01
H -0.85 -0.67 3.04 -0.30 0.10 -0.01
H -0.06 0.88 3.41 -0.01 -0.05 -0.01
H -1.81 1.83 2.22 1.08 4.55 -1.89

## C/C(=C/c1ccncc1)Oc1ccccc1

Energy above the relaxed shape: 0.53 eV

29
positions, forces
C -0.13 -1.40 2.50 0.40 -0.42 -1.29
C 0.39 -1.08 1.07 -2.21 6.58 7.84
C 0.63 -1.87 0.15 1.46 -4.57 -5.44
C 1.11 -1.60 -1.20 0.09 -0.14 -0.35
C 1.29 -2.70 -2.06 0.00 0.07 0.03
C 1.73 -2.49 -3.36 0.00 -0.02 0.00
N 2.00 -1.29 -3.87 0.00 0.02 0.03
C 1.82 -0.25 -3.06 0.01 0.02 -0.06
C 1.39 -0.34 -1.74 -0.01 -0.01 0.04
O 0.66 0.33 1.01 0.07 -0.98 -0.44
C -0.38 1.23 1.06 0.13 -0.48 -0.12
C -0.07 2.53 1.45 -0.01 0.02 0.03
C -1.07 3.49 1.47 0.02 0.00 0.02
C -2.38 3.16 1.11 -0.02 -0.01 -0.01
C -2.67 1.86 0.72 0.01 -0.02 0.01
C -1.68 0.88 0.69 -0.03 0.08 0.01
H 0.60 -1.13 3.26 0.09 0.03 -0.21
H -1.06 -0.87 2.74 0.08 0.04 -0.24
H -0.32 -2.47 2.54 -0.08 -0.07 0.20
H 0.45 -2.91 0.38 0.02 -0.07 -0.08
H 1.10 -3.70 -1.70 -0.01 -0.01 0.00
H 1.87 -3.34 -4.02 0.00 -0.01 -0.01
H 2.04 0.72 -3.48 -0.01 -0.03 0.02
H 1.28 0.55 -1.15 -0.01 0.00 0.02
H 0.94 2.76 1.73 0.02 0.00 0.00
H -0.83 4.50 1.77 0.00 -0.02 -0.01
H -3.15 3.91 1.13 -0.01 0.01 0.00
H -3.68 1.59 0.43 -0.01 0.01 0.00
H -1.89 -0.13 0.36 -0.01 -0.02 -0.01

## CCCCCCCl

Energy above the relaxed shape: 8.80 eV

20
positions, forces
C -1.53 -1.50 -2.38 10.60 -0.71 -5.05
C -1.22 -0.94 -1.27 -8.63 2.74 14.62
C -0.17 -0.32 -0.63 8.79 -0.85 0.68
C -0.01 0.29 0.83 0.37 4.72 -10.28
C 1.28 0.88 1.04 4.31 -3.37 3.41
C 1.35 1.63 2.37 4.11 0.71 -0.03
Cl 1.18 0.63 3.81 -0.31 -0.21 0.18
H -0.55 -2.51 -2.42 -1.71 2.19 -0.06
H -1.03 -0.88 -3.07 -0.34 0.52 -2.49
H -2.13 -2.14 -2.65 -7.61 -5.40 -2.26
H -2.23 0.04 -0.99 1.96 -2.10 -0.85
H -1.57 -1.66 -0.21 0.27 1.26 -2.87
H 0.74 -1.16 -0.68 -1.67 1.56 0.12
H 0.29 0.44 -1.20 0.41 1.07 -1.14
H -0.69 1.08 0.66 -1.31 1.35 0.91
H -0.28 -0.29 1.44 -3.62 -7.49 8.21
H 2.26 0.12 0.94 -2.65 1.70 0.27
H 1.44 1.65 0.43 0.86 3.01 -3.36
H 2.54 2.14 2.50 -3.73 -1.17 -0.53
H 0.58 2.38 2.33 -0.10 0.48 0.52

## CC(C)C1CCN([N+](=O)[O-])CC1

Energy above the relaxed shape: 0.38 eV

28
positions, forces
C -1.17 2.40 1.26 1.59 0.26 1.25
C -0.25 1.96 0.14 -1.80 -1.99 -0.83
C -0.73 2.61 -1.16 1.03 1.04 0.59
C -0.27 0.40 -0.03 -1.44 0.33 0.10
C 0.62 -0.08 -1.17 -1.34 -0.68 -0.23
C 0.58 -1.61 -1.31 1.92 0.79 0.86
N 0.98 -2.21 0.00 -0.85 0.52 -1.09
N 1.22 -3.56 -0.11 0.44 -0.86 1.27
O 1.16 -4.19 0.96 0.07 0.17 -1.52
O 1.56 -4.01 -1.21 -0.41 0.26 1.00
C 0.11 -1.82 1.16 2.41 0.30 -0.11
C 0.16 -0.28 1.26 -0.14 -1.08 0.20
H -1.18 3.49 1.30 -0.24 0.02 0.00
H -2.16 2.04 1.12 -0.93 -0.24 -0.22
H -0.81 2.06 2.25 -0.29 0.20 -0.70
H 0.76 2.18 0.37 1.04 0.71 0.07
H -1.73 2.34 -1.44 -0.45 -0.39 0.04
H -0.73 3.70 -0.97 0.00 -0.17 -0.38
H -0.06 2.42 -1.99 0.01 0.06 -0.12
H -1.35 0.07 -0.24 1.23 0.52 0.15
H 1.62 0.24 -1.00 0.81 0.22 0.02
H 0.25 0.34 -2.11 0.24 -0.04 0.07
H 1.31 -1.92 -2.06 -0.33 0.01 0.32
H -0.38 -1.97 -1.59 -1.06 -0.31 -0.27
H -0.87 -2.19 0.99 -1.07 -0.32 -0.09
H 0.56 -2.30 2.05 -0.47 0.38 -0.48
H 1.16 0.03 1.53 0.36 0.00 -0.02
H -0.47 -0.04 2.10 -0.34 0.30 0.13

## CC(C)(C)/N=C/C=C/[C@H]1CO1

Energy above the relaxed shape: 1.72 eV

26
positions, forces
C -2.74 -1.46 1.23 2.19 2.78 -0.82
C -1.79 -1.27 -0.05 -2.51 -1.63 1.94
C -1.60 -2.68 -0.67 -4.70 2.06 -2.51
C -2.46 -0.27 -0.98 0.25 -6.82 -3.42
N -0.52 -0.93 0.50 0.50 0.15 -0.30
C 0.07 0.07 0.02 2.38 1.74 1.47
C 1.40 0.53 0.60 -3.18 -1.28 -2.08
C 1.99 1.59 0.10 2.47 0.61 1.90
C 3.34 1.94 0.68 1.12 1.07 -2.92
C 4.29 2.68 -0.29 1.33 -0.43 2.13
O 3.62 3.36 0.74 -0.58 -0.36 1.20
H -2.88 -0.40 1.60 0.30 -1.04 0.20
H -2.29 -2.09 1.97 0.10 -0.18 0.28
H -3.70 -1.75 0.96 -1.74 -1.03 -0.67
H -1.13 -2.61 -1.63 0.93 -0.21 -0.21
H -1.22 -3.31 0.03 1.56 -1.92 1.72
H -2.68 -3.08 -0.97 1.94 0.67 0.76
H -2.67 0.60 -0.63 -0.59 5.33 2.14
H -3.45 -0.70 -1.34 0.88 0.19 0.64
H -1.87 -0.32 -1.90 0.03 0.90 -0.11
H -0.28 0.82 -0.68 -0.73 -0.19 -0.61
H 1.79 -0.17 1.27 0.97 -0.56 1.19
H 1.57 2.29 -0.59 -0.22 0.05 -0.31
H 3.89 1.25 1.35 -0.77 0.67 0.03
H 3.99 3.01 -1.24 -0.47 -0.07 -1.30
H 5.42 2.70 -0.11 -1.47 -0.50 -0.34